Conformers of COc1cccc(OCC(C)C)c1, computed (isolated molecules, atoms numbered as in the SMILES, hydrogens last, ±0.004 eV)

conformer: shape | energy above the lowest (eV)
1: C1-O2-C3-C4 1°; C6-C7-O8-C9 -180°; C7-O8-C9-C10 179°; O8-C9-C10-C11 176° | 0.000
2: C1-O2-C3-C4 -180°; C6-C7-O8-C9 -1°; C7-O8-C9-C10 -179°; O8-C9-C10-C11 -176° | 0.000
3: C1-O2-C3-C4 0°; C6-C7-O8-C9 179°; C7-O8-C9-C10 -179°; O8-C9-C10-C11 -62° | 0.013
4: C1-O2-C3-C4 179°; C6-C7-O8-C9 0°; C7-O8-C9-C10 -180°; O8-C9-C10-C11 63° | 0.014
5: C1-O2-C3-C4 0°; C6-C7-O8-C9 1°; C7-O8-C9-C10 179°; O8-C9-C10-C11 -62° | 0.019